Bond strengths, computed (gas phase, 298.15 K, machine-learned potential, ±0.02 eV)

**FC(F)C1CCCCN1**

bond: radicals formed; bond dissociation enthalpy (eV)
C-C: F[CH]F + [CH]1CCCCN1; 3.835
C-H: FC(F)[C]1CCCCN1 + hydrogen atom ([H]); 3.903
C-H: FC(F)C1CCC[CH]N1 + hydrogen atom ([H]); 4.005
N-H: FC(F)C1CCCC[N]1 + hydrogen atom ([H]); 4.133
C-H: FC(F)C1C[CH]CCN1 + hydrogen atom ([H]); 4.261
C-H: FC(F)C1[CH]CCCN1 + hydrogen atom ([H]); 4.317
C-H: FC(F)C1CC[CH]CN1 + hydrogen atom ([H]); 4.317
C-H: F[C](F)C1CCCCN1 + hydrogen atom ([H]); 4.462
C-F: fluorine atom ([F]) + F[CH]C1CCCCN1; 5.267

**propanal (CCC=O)**

C-C: methyl radical ([CH3]) + [CH2]C=O; 3.619
C-C: ethyl radical ([CH2]C) + formyl radical ([CH]=O); 3.626
C-H: CC[C]=O + hydrogen atom ([H]); 3.873
C-H: C[CH]C=O + hydrogen atom ([H]); 3.910
C-H: [CH2]CC=O + hydrogen atom ([H]); 4.409

**Fc1ccnc(Br)c1**

C-Br: Fc1c[c]ncc1 + bromine atom ([Br]); 3.348
C-H: Fc1c[c]nc(Br)c1 + hydrogen atom ([H]); 4.716
C-H: Fc1[c]cnc(Br)c1 + hydrogen atom ([H]); 5.058
C-H: Fc1[c]c(Br)ncc1 + hydrogen atom ([H]); 5.063
C-F: fluorine atom ([F]) + Brc1c[c]ccn1; 5.458